**Calculated isomers of C9H13NO2 (isolated molecules, 298.15 K, machine-learned potential, ±0.9 kJ/mol)**

isomer: relative enthalpy (kJ/mol)
COC(=O)/N=C\C=C/C1CCC1: 16
COC(=O)/N=C/C=C\C1CCC1: 8
COC(=O)/N=C\C=C\C1CCC1: 7
COC(=O)/N=C/C=C/C1CCC1: 0